Molecules in contact, computed (isolated molecules, best geometry found, against the relaxed molecules far apart, from a machine-learned potential, ±0.4 kJ/mol)

{"pair": "cyanide, [C-]#N with cyclopentane, C1CCCC1", "energy_gained_on_contact_kj_per_mol": 30, "closest_contact": "N···H 2.61 Å"}